## Geometry and vibrations of O=C(O)/C=C/C=C\C=C\OC(F)(F)F, C8H7F3O3 (computed, gas phase, Å, at the energy minimum)

21
O=C(O)/C=C/C=C\C=C\OC(F)(F)F
O 2.4909 -1.2646 1.8967
F 4.6249 -0.6618 2.0779
F 3.7603 -2.1098 3.4188
O -4.0483 0.7228 0.6309
C 0.8481 0.1863 -1.0617
H 3.1667 -0.7329 -0.0140
H -1.5999 0.2973 0.2175
C -3.9544 1.1062 -0.5087
H -2.7958 1.4874 -2.3327
C -2.7278 1.1104 -1.3220
C -1.5750 0.6568 -0.8038
C 3.7485 -1.6612 2.1828
O -5.0065 1.5957 -1.1997
H -5.7613 1.5581 -0.5992
C 2.2969 -0.7605 0.6264
H -0.3658 1.0040 -2.5568
F 4.1654 -2.6305 1.3676
H 1.7073 0.2235 -1.7209
H 0.2769 -0.4144 0.9792
C -0.3337 0.6321 -1.5404
C 1.0828 -0.3448 0.2622

Vibrational wavenumbers, cm⁻¹: 14, 39, 42, 61, 107, 124, 139, 175, 187, 257, 289, 329, 398, 434, 463, 477, 496, 606, 625, 626, 652, 676, 710, 733, 794, 843, 888, 905, 934, 959, 988, 1021, 1053, 1146, 1169, 1192, 1213, 1247, 1255, 1280, 1297, 1325, 1333, 1368, 1386, 1463, 1629, 1681, 1710, 1795, 3158, 3177, 3183, 3200, 3205, 3211, 3775
Zero-point energy: 3.933 eV
Entropy at 298.15 K (vibrations below 60 cm^-1 counted as 60): 498.4 J/(mol K)
Rotational constants (GHz): 1.948, 0.170, 0.161